Clusters of 4 molecules of methanol (±0.1 kcal/mol), computed

hydrogen bonds  shape      relative energy (kcal/mol)
4               compact    0.0
4               flattened  0.8
3               compact    6.5
3               compact    6.7
3               compact    7.2
3               round      7.5
3               compact    8.3
3               flattened  8.8
3               long       9.0
3               round      9.2
3               compact    9.3
3               long       9.4

Lowest (Å):
24
C4H16O4
C       2.398     -2.010     -0.272
O       1.836     -0.719     -0.441
C      -0.875     -0.246     -2.905
O      -0.572     -0.896     -1.682
C      -2.620     -0.233      1.338
O      -1.743      0.380      0.408
C       1.340      2.018      1.663
O       0.699      0.761      1.529
H       1.687     -2.701      0.183
H       3.260     -1.913      0.383
H       2.729     -2.422     -1.226
H       1.033     -0.805     -0.990
H      -1.922     -0.386     -3.176
H      -0.254     -0.692     -3.677
H      -0.662      0.823     -2.856
H      -1.105     -0.485     -0.973
H      -2.183     -1.135      1.768
H      -3.529     -0.503      0.805
H      -2.880      0.453      2.144
H      -0.915      0.611      0.873
H       2.324      1.910      2.119
H       0.722      2.636      2.309
H       1.450      2.518      0.699
H       1.213      0.216      0.902


Clusters of 7 molecules of ammonia (±0.005 eV)

| hydrogen bonds | shape | relative energy (eV) |
| --- | --- | --- |
| 11 | compact | 0.00 |
| 10 | compact | 0.02 |
| 10 | compact | 0.02 |
| 10 | compact | 0.03 |
| 10 | compact | 0.04 |
| 11 | compact | 0.05 |
| 9 | compact | 0.06 |
| 10 | compact | 0.06 |
| 10 | compact | 0.07 |
| 10 | compact | 0.08 |
| 9 | compact | 0.09 |
| 9 | compact | 0.09 |

Lowest (Å):
atom,x,y,z
N,2.042,-1.445,1.728
N,-1.186,-0.569,1.651
N,1.274,1.658,-1.633
N,0.581,-1.390,-1.209
N,-1.706,2.015,-0.308
N,-2.619,-0.747,-1.391
N,1.333,1.572,1.643
H,2.882,-1.739,1.246
H,2.062,-0.426,1.770
H,2.132,-1.784,2.677
H,-1.640,-0.862,0.791
H,-0.293,-1.051,1.680
H,-1.741,-0.939,2.413
H,0.909,1.983,-2.519
H,2.276,1.792,-1.677
H,1.111,0.650,-1.597
H,-0.434,-1.399,-1.177
H,0.863,-2.166,-1.792
H,0.911,-1.593,-0.270
H,-1.608,1.517,0.571
H,-0.761,2.177,-0.641
H,-2.111,2.918,-0.101
H,-3.577,-0.956,-1.141
H,-2.474,0.249,-1.219
H,-2.555,-0.886,-2.392
H,0.399,1.257,1.883
H,1.516,2.411,2.177
H,1.292,1.841,0.665


Clusters of 8 molecules of hydrogen fluoride (±0.005 eV)

| hydrogen bonds | shape | relative energy (eV) |
| --- | --- | --- |
| 8 | flattened | 0.00 |
| 8 | flattened | 0.00 |
| 8 | flattened | 0.01 |
| 8 | flattened | 0.16 |
| 8 | flattened | 0.16 |
| 8 | long | 0.17 |
| 7 | flattened | 0.18 |
| 7 | flattened | 0.18 |
| 8 | flattened | 0.22 |
| 8 | compact | 0.23 |
| 8 | round | 0.24 |
| 8 | long | 0.25 |

Lowest (Å):
F 0.101 1.150 -2.825
H -0.709 0.658 -2.872
F 0.619 2.291 -0.685
H 0.416 1.876 -1.514
F -1.817 -1.328 1.134
H -1.018 -1.519 1.608
F 1.903 0.037 2.670
H 2.135 0.560 1.914
F -2.072 -2.020 -1.238
H -1.978 -1.790 -0.324
F 0.298 -1.825 2.330
H 0.920 -1.124 2.472
F -2.012 -0.149 -2.875
H -2.062 -0.872 -2.264
F 2.495 1.374 0.659
H 1.795 1.741 0.136